Conformers (computed, gas phase, atoms numbered as in the SMILES, hydrogens last, ±0.1 kcal/mol)

COC/C=N\C(=O)CB(O)O

| conformer | shape | ΔE (kcal/mol) |
| --- | --- | --- |
| 1 | C1-O2-C3-C4 177°; O2-C3-C4-N5 162°; C4-N5-C6-O7 71°; N5-C6-C8-B9 -136°; C6-C8-B9-O10 -24°; hydrogen bond O10-H···O7 1.93 Å | 0.00 |
| 2 | C1-O2-C3-C4 -178°; O2-C3-C4-N5 -158°; C4-N5-C6-O7 -69°; N5-C6-C8-B9 134°; C6-C8-B9-O10 26°; hydrogen bond O10-H···O7 1.94 Å | 2.84 |
| 3 | C1-O2-C3-C4 -73°; O2-C3-C4-N5 128°; C4-N5-C6-O7 -77°; N5-C6-C8-B9 133°; C6-C8-B9-O10 -157°; hydrogen bond O11-H···O7 1.95 Å | 3.28 |

COCC/C=C/c1ccc(C#N)cc1

| conformer | shape | ΔE (kcal/mol) |
| --- | --- | --- |
| 1 | C1-O2-C3-C4 179°; O2-C3-C4-C5 61°; C3-C4-C5-C6 122°; C5-C6-C7-C8 14° | 0.00 |
| 2 | C1-O2-C3-C4 178°; O2-C3-C4-C5 175°; C3-C4-C5-C6 116°; C5-C6-C7-C8 165° | 0.54 |
| 3 | C1-O2-C3-C4 179°; O2-C3-C4-C5 -65°; C3-C4-C5-C6 119°; C5-C6-C7-C8 -15° | 0.63 |
| 4 | C1-O2-C3-C4 -179°; O2-C3-C4-C5 -62°; C3-C4-C5-C6 123°; C5-C6-C7-C8 16° | 0.68 |
| 5 | C1-O2-C3-C4 179°; O2-C3-C4-C5 70°; C3-C4-C5-C6 -7°; C5-C6-C7-C8 6° | 1.07 |

COCC/C=C\c1ccc(C#N)cc1

| conformer | shape | ΔE (kcal/mol) |
| --- | --- | --- |
| 1 | C1-O2-C3-C4 179°; O2-C3-C4-C5 -67°; C3-C4-C5-C6 115°; C5-C6-C7-C8 -43° | 0.00 |
| 2 | C1-O2-C3-C4 179°; O2-C3-C4-C5 -64°; C3-C4-C5-C6 -139°; C5-C6-C7-C8 -38° | 0.86 |
| 3 | C1-O2-C3-C4 -179°; O2-C3-C4-C5 61°; C3-C4-C5-C6 113°; C5-C6-C7-C8 138° | 1.18 |

O=C(CC(F)F)O/N=C/c1cccs1

| conformer | shape | ΔE (kcal/mol) |
| --- | --- | --- |
| 1 | O1-C2-C3-C4 8°; C2-C3-C4-F5 74°; O1-C2-O7-N8 177°; C2-O7-N8-C9 178°; N8-C9-C10-C11 179° | 0.00 |
| 2 | O1-C2-C3-C4 35°; C2-C3-C4-F5 -173°; O1-C2-O7-N8 3°; C2-O7-N8-C9 -175°; N8-C9-C10-C11 -179° | 0.12 |
| 3 | O1-C2-C3-C4 25°; C2-C3-C4-F5 71°; O1-C2-O7-N8 2°; C2-O7-N8-C9 179°; N8-C9-C10-C11 178° | 0.16 |
| 4 | O1-C2-C3-C4 108°; C2-C3-C4-F5 -174°; O1-C2-O7-N8 178°; C2-O7-N8-C9 -177°; N8-C9-C10-C11 -179° | 0.94 |
| 5 | O1-C2-C3-C4 9°; C2-C3-C4-F5 -169°; O1-C2-O7-N8 177°; C2-O7-N8-C9 179°; N8-C9-C10-C11 0° | 1.49 |